Conformers (calculated, gas phase, atoms numbered as in the SMILES, hydrogens last, ±0.4 kJ/mol)

CCOc1cc(/C=N\O)ccn1:

conformer: shape | relative energy (kJ/mol)
- 1: C1-C2-O3-C4 180°; C2-O3-C4-C5 -179°; C5-C6-C7-N8 179°; C7-N8-O9-H20 -180° | 0.00
- 2: C1-C2-O3-C4 180°; C2-O3-C4-C5 -180°; C5-C6-C7-N8 -1°; C7-N8-O9-H20 -180° | 0.02
- 3: C1-C2-O3-C4 81°; C2-O3-C4-C5 -178°; C5-C6-C7-N8 180°; C7-N8-O9-H20 -180° | 1.71
- 4: C1-C2-O3-C4 81°; C2-O3-C4-C5 -178°; C5-C6-C7-N8 1°; C7-N8-O9-H20 -180° | 1.86

Cn1nnnc1C/N=C/[C@@]12CCCO[C@H]1CCOCC2:

- 1: N5-C6-C7-N8 112°; C6-C7-N8-C9 120°; N8-C9-C10-C11 13°; C9 on C10 axial; C20 on C10 equatorial; C16 on C15 equatorial | 0.00
- 2: N5-C6-C7-N8 -116°; C6-C7-N8-C9 116°; N8-C9-C10-C11 99°; C9 on C10 axial; C20 on C10 equatorial; C16 on C15 equatorial | 2.11
- 3: N5-C6-C7-N8 123°; C6-C7-N8-C9 -123°; N8-C9-C10-C11 30°; C9 on C10 axial; C20 on C10 equatorial; C16 on C15 equatorial | 2.89
- 4: N5-C6-C7-N8 117°; C6-C7-N8-C9 -94°; N8-C9-C10-C11 89°; C9 on C10 axial; C20 on C10 equatorial; C16 on C15 equatorial | 3.78
- 5: N5-C6-C7-N8 129°; C6-C7-N8-C9 -111°; N8-C9-C10-C11 -109°; C9 on C10 axial; C20 on C10 equatorial; C16 on C15 equatorial | 5.89

Cn1nnnc1C/N=C\[C@@]12CCCO[C@@H]1CCOCC2:

- 1: N5-C6-C7-N8 -115°; C6-C7-N8-C9 118°; N8-C9-C10-C11 64°; C9 on C10 axial; C20 on C10 equatorial; C16 on C15 axial | 0.00
- 2: N5-C6-C7-N8 138°; C6-C7-N8-C9 165°; N8-C9-C10-C11 51°; C9 on C10 axial; C20 on C10 equatorial; C16 on C15 axial | 7.74
- 3: N5-C6-C7-N8 119°; C6-C7-N8-C9 -113°; N8-C9-C10-C11 59° | 9.76
- 4: N5-C6-C7-N8 128°; C6-C7-N8-C9 -176°; N8-C9-C10-C11 79°; C9 on C10 equatorial; C20 on C10 axial; C16 on C15 equatorial | 11.72

Cn1nnnc1C/N=C\[C@@]12CCCO[C@H]1CCOCC2:

- 1: N5-C6-C7-N8 122°; C6-C7-N8-C9 -111°; N8-C9-C10-C11 65°; C9 on C10 axial; C20 on C10 equatorial; C16 on C15 equatorial | 0.00
- 2: N5-C6-C7-N8 118°; C6-C7-N8-C9 -111°; N8-C9-C10-C11 66°; C9 on C10 axial; C20 on C10 equatorial; C16 on C15 equatorial | 8.08
- 3: N5-C6-C7-N8 120°; C6-C7-N8-C9 -111°; N8-C9-C10-C11 66°; C9 on C10 axial; C20 on C10 equatorial; C16 on C15 equatorial | 8.30
- 4: N5-C6-C7-N8 -119°; C6-C7-N8-C9 116°; N8-C9-C10-C11 72°; C9 on C10 axial; C20 on C10 equatorial; C16 on C15 equatorial | 23.63

O=C1C[C@@H](c2ccccc2)CCN1Br:

conformer: shape; relative energy (kJ/mol)
- 1: C3-C4-C5-C6 -165°; 0.00
- 2: C3-C4-C5-C6 65°; 1.80
- 3: C3-C4-C5-C6 63°; 15.33

O=C(c1ccsc1)c1cc2ncccc2nn1:

conformer: shape | relative energy (kJ/mol)
- 1: O1-C2-C3-C4 0°; O1-C2-C8-C9 -3° | 0.00
- 2: O1-C2-C3-C4 -169°; O1-C2-C8-C9 16° | 5.33